Electron affinities of radicals, computed (gas phase, 298.15 K, machine-learned potential, ±2 kJ/mol):

radical,anion,electron affinity (kJ/mol)
[CH2]S(=O)(=O)N1CCN(S)CC1,[CH2-]S(=O)(=O)N1CCN(S)CC1,231.8
CS(=O)(=O)N1CCN([S])CC1,CS(=O)(=O)N1CCN([S-])CC1,171.0